Calculated electron affinities of radicals (gas phase, 298.15 K, ±0.5 kcal/mol):

radical: anion | electron affinity (kcal/mol)
- [O]C(CCl)CBr: [O-]C(CCl)CBr | 66.1
- [O]Cc1ccc(Br)o1: [O-]Cc1ccc(Br)o1 | 54.6
- [C]#COc1ccccc1: [C-]#COc1ccccc1 | 68.4